Distorted molecules: calculated forces (kcal/mol/Å, ±0.2) and positions (Å); atoms in the order of the SMILES, hydrogens last

COC[C@@H]1CC[C@@H]1[N+](=O)[O-]:

Energy above the relaxed shape: 6.4 kcal/mol

atom Fx Fy Fz x y z
C1 -4.8 -33.9 33.9 -0.462 2.399 1.105
O2 9.6 -23.9 -0.6 0.041 1.262 0.456
C3 -4.7 34.6 -17.3 0.010 0.080 1.306
C4 -1.0 -2.1 3.2 0.327 -1.115 0.460
C5 34.2 7.9 -25.8 1.636 -0.972 -0.310
C6 -0.5 9.6 5.5 0.837 -0.680 -1.635
C7 15.1 22.4 31.0 -0.403 -1.219 -0.926
N8 -8.9 -37.0 51.8 -1.665 -0.458 -1.055
O9 -7.1 39.6 -55.3 -1.822 0.207 -2.014
O10 10.8 -1.0 -3.6 -2.506 -0.616 -0.160
H11 1.1 1.0 1.7 0.124 2.621 2.002
H12 -2.7 21.4 -22.7 -0.404 3.226 0.462
H13 -2.8 11.8 -1.4 -1.481 2.162 1.424
H14 -0.5 -6.4 -0.5 0.740 0.231 2.109
H15 -6.4 -0.9 6.3 -0.988 -0.005 1.716
H16 -0.1 1.5 -4.4 0.241 -2.000 1.096
H17 -9.8 5.7 -1.2 2.236 -1.897 -0.354
H18 -19.9 -13.5 3.6 2.355 -0.155 -0.054
H19 4.2 3.9 -0.1 1.098 -1.228 -2.536
H20 2.8 -20.4 2.7 0.739 0.411 -1.826
H21 -8.7 -20.1 -6.9 -0.622 -2.231 -1.151

N#Cc1ccc(-c2ncccc2[C@@H]2CO2)cc1:

Energy above the relaxed shape: 44.8 kcal/mol

atom Fx Fy Fz x y z
N1 63.4 -6.8 -50.9 -5.096 -0.500 3.368
C2 -68.6 10.4 48.7 -4.166 -0.564 2.623
C3 1.7 22.8 87.8 -3.029 -0.545 1.740
C4 29.2 0.0 -41.2 -1.853 0.008 2.277
C5 -46.6 -15.0 2.8 -0.698 0.013 1.490
C6 12.2 -38.6 -69.6 -0.731 -0.537 0.237
C7 -64.5 23.3 50.4 0.525 -0.669 -0.680
N8 -41.5 -10.9 25.0 0.660 -1.854 -1.278
C9 105.5 40.8 -65.3 1.649 -2.044 -2.050
C10 -14.8 2.2 26.4 2.640 -1.003 -2.314
C11 -0.6 -8.5 -16.6 2.467 0.214 -1.653
C12 62.2 16.9 -20.0 1.324 0.433 -0.838
C13 -140.5 -169.7 -33.4 1.161 1.809 -0.185
C14 145.4 129.9 19.0 2.076 2.748 -0.094
O15 15.6 25.2 8.2 1.725 1.931 1.081
C16 -20.3 -23.6 3.7 -1.904 -1.126 -0.277
C17 76.3 9.9 -77.6 -3.077 -1.175 0.567
H18 -17.6 4.6 26.2 -1.706 0.470 3.213
H19 37.4 20.5 21.1 0.208 0.339 1.856
H20 -22.8 -16.1 12.5 1.896 -2.911 -2.651
H21 -18.5 -7.0 5.3 3.549 -1.129 -2.925
H22 -8.2 -3.8 5.1 3.201 1.001 -1.848
H23 -3.7 18.9 -0.4 0.096 1.995 -0.203
H24 12.7 -35.6 1.3 1.761 3.840 -0.051
H25 -50.2 9.1 7.6 3.184 2.577 -0.395
H26 -1.9 25.3 40.5 -1.876 -1.678 -1.285
H27 -41.2 -24.2 -16.5 -3.965 -1.546 0.210

CS(=O)(=O)O/C=C\CBr:

Energy above the relaxed shape: 10.0 kcal/mol

atom Fx Fy Fz x y z
C1 -80.4 -25.1 39.5 -0.924 0.411 -1.871
S2 -78.2 79.9 85.4 -0.737 -1.309 -1.348
O3 25.3 0.3 -18.8 -1.997 -1.740 -0.789
O4 45.4 -50.8 -57.1 -0.031 -2.006 -2.288
O5 15.4 -6.1 -4.2 0.249 -1.072 -0.102
C6 -34.9 -40.3 -30.4 -0.255 -0.676 1.131
C7 13.5 39.4 39.4 0.404 0.177 1.858
C8 -35.9 -1.6 -21.5 1.681 0.833 1.426
Br9 0.9 -8.2 4.4 1.297 2.645 0.677
H10 17.9 -22.4 -31.6 -1.362 1.000 -0.983
H11 19.4 7.9 9.4 -1.702 0.346 -2.668
H12 41.9 19.1 -19.1 0.001 0.768 -2.149
H13 9.7 9.7 2.3 -1.189 -1.192 1.379
H14 12.9 -5.9 -20.8 -0.048 0.456 2.837
H15 4.6 1.2 8.9 2.134 0.308 0.589
H16 22.4 2.9 14.3 2.294 1.021 2.261

COC(=O)c1cc(CF)[nH]n1:

Energy above the relaxed shape: 69.6 kcal/mol

atom Fx Fy Fz x y z
C1 -75.6 191.4 50.1 0.646 -0.413 -3.832
O2 34.1 -18.5 -97.4 0.740 0.070 -2.359
C3 47.6 85.7 114.8 -0.173 -0.474 -1.640
O4 -65.0 -70.9 -38.3 -0.951 -1.300 -1.865
C5 52.7 -67.2 -69.5 -0.080 0.162 -0.204
C6 -43.3 56.6 108.0 -0.728 -0.497 0.818
C7 68.1 -5.4 -45.6 -0.279 0.294 1.959
C8 -97.7 33.2 -26.2 -0.462 0.229 3.428
F9 29.3 -15.5 -0.9 -0.423 1.514 4.000
N10 -91.0 -26.5 167.5 0.937 0.995 1.420
N11 -18.4 15.2 -155.4 1.044 0.810 0.220
H12 51.4 -26.2 1.8 -0.408 0.045 -4.113
H13 15.5 8.9 -3.6 1.408 0.105 -4.356
H14 2.7 -145.8 -5.8 0.638 -1.359 -3.977
H15 35.5 25.6 -18.1 -1.636 -1.174 0.929
H16 17.5 -11.7 -6.3 -1.538 -0.006 3.611
H17 39.5 -14.5 35.3 0.097 -0.538 3.843
H18 -2.8 -14.3 -10.4 1.464 1.701 1.942

C=C[C@@H](O/C=C\C#N)C(C)=O:

Energy above the relaxed shape: 162.7 kcal/mol

atom Fx Fy Fz x y z
C1 106.0 267.1 22.7 2.126 0.026 0.509
C2 182.9 -192.4 62.4 1.388 1.205 0.199
C3 -243.7 67.4 -107.5 0.147 0.997 -0.109
O4 5.1 127.4 118.5 -0.327 -0.406 -0.422
C5 42.2 -207.4 -197.4 -0.010 -0.662 -1.583
C6 5.1 128.6 4.0 -0.212 -2.143 -1.887
C7 -98.6 -156.6 183.9 -1.053 -2.862 -1.082
N8 88.7 132.5 -151.5 -1.621 -3.633 -0.193
C9 -23.0 104.6 4.0 -0.799 1.698 0.901
C10 -200.4 183.4 -77.0 -1.431 0.766 1.914
O11 18.1 -148.5 10.3 -0.952 3.007 0.821
H12 -57.3 -33.8 -10.8 3.243 0.321 0.786
H13 -54.8 -165.7 -26.1 1.802 -0.835 0.331
H14 36.1 100.9 12.4 1.848 2.052 0.370
H15 9.9 -47.5 43.6 -0.130 1.719 -1.094
H16 -29.6 8.9 70.1 0.589 -0.223 -2.527
H17 10.5 -2.8 -27.5 -0.052 -2.531 -2.849
H18 8.5 33.1 21.8 -2.120 0.102 1.243
H19 143.1 -146.4 79.6 -0.847 0.078 2.099
H20 51.2 -52.8 -35.4 -2.125 1.435 2.669

CC(=O)[C@@H]1N[C@H]1C(C)(C)C:

Energy above the relaxed shape: 111.7 kcal/mol

atom Fx Fy Fz x y z
C1 -81.5 202.6 -175.1 -0.054 -1.297 3.408
C2 17.9 -151.2 8.2 -0.517 -1.600 1.912
O3 -3.9 112.7 27.0 -0.527 -2.867 1.558
C4 0.8 145.1 134.9 -0.874 -0.623 0.906
N5 -85.2 -62.1 -48.3 -1.515 -0.852 -0.268
C6 39.9 40.4 -44.5 -0.143 -0.612 -0.331
C7 -100.6 -9.3 8.3 0.336 0.628 -1.111
C8 -43.2 40.8 30.3 1.718 0.959 -0.725
C9 188.0 -21.0 -4.8 0.049 0.346 -2.559
C10 130.7 143.9 105.4 -0.644 1.778 -0.956
H11 -2.4 4.5 23.5 -0.929 -0.787 3.760
H12 11.7 11.1 10.3 0.762 -0.616 3.281
H13 53.6 -206.5 100.3 0.165 -2.107 3.752
H14 24.0 -78.4 -30.6 -1.165 0.537 1.411
H15 -3.4 12.9 -10.3 -1.679 -1.873 -0.280
H16 27.0 -23.1 -1.8 0.408 -1.482 -0.529
H17 25.0 21.1 13.7 1.925 1.760 -1.410
H18 50.3 -60.3 -21.2 2.335 0.176 -0.878
H19 4.1 19.9 -32.9 1.722 1.082 0.402
H20 -12.8 6.2 -4.7 0.743 -0.517 -2.785
H21 -107.1 -17.6 -22.3 -0.800 0.063 -2.964
H22 -14.1 4.3 -2.0 0.560 1.118 -3.148
H23 5.0 -62.0 13.9 -0.479 2.813 -1.537
H24 -7.0 -36.7 -68.0 -0.496 2.336 0.243
H25 -116.7 -37.3 -9.2 -1.610 1.648 -0.942